## Geometry and vibrations, calculated (gas phase, Å, at the energy minimum)

### OCCCN(CCl)c1cnncc1C(F)(F)F, C9H11ClF3N3O

28
C9H11ClF3N3O
C 1.4723 -0.1070 1.4612
H 0.3501 -0.1403 -1.8946
O -0.8583 -2.3368 -1.7887
N 3.6896 0.7834 1.1886
C -1.1620 1.5194 0.5624
H -1.9222 -1.4911 -0.2235
N -0.2999 0.5981 -0.0781
H -2.6290 0.4573 -1.6095
H 3.2082 -0.5351 2.6673
C 0.5760 -1.0748 2.1859
C -0.4608 0.4881 -1.5344
C -1.7831 -0.1642 -1.9083
N 3.2893 1.4737 0.1232
H -1.8180 -0.2362 -2.9964
H 1.7688 2.0005 -1.1299
C 2.0210 1.4044 -0.2647
H -0.8266 -3.1491 -1.2823
C 1.0416 0.6341 0.3733
C -1.9403 -1.5468 -1.3141
H -2.1967 1.3164 0.3152
C 2.8126 0.0156 1.8273
F -0.4955 -0.4783 2.7229
H -1.0121 1.5197 1.6331
H -2.8968 -1.9746 -1.6249
Cl -0.8976 3.2662 0.0506
F 1.2232 -1.6807 3.1828
F 0.1286 -2.0310 1.3675
H -0.3825 1.4691 -2.0117

Vibrational wavenumbers, cm⁻¹: 26, 39, 48, 56, 66, 98, 110, 141, 167, 199, 224, 236, 268, 289, 298, 337, 367, 399, 430, 489, 504, 521, 588, 596, 626, 631, 651, 692, 760, 792, 813, 836, 885, 929, 939, 962, 982, 1019, 1042, 1072, 1096, 1104, 1126, 1167, 1171, 1189, 1194, 1225, 1253, 1262, 1301, 1311, 1319, 1327, 1334, 1364, 1385, 1396, 1427, 1462, 1479, 1490, 1502, 1511, 1525, 1610, 1617, 3022, 3027, 3052, 3068, 3096, 3125, 3135, 3208, 3213, 3218, 3864
Zero-point energy: 5.660 eV
Entropy at 298.15 K (vibrations below 60 cm^-1 counted as 60): 549.4 J/(mol K)
Rotational constants (GHz): 0.448, 0.380, 0.287

### OCCCN(c1cccnc1)[C@@]12CCS[C@@H]1CCSC2, C15H22N2OS2

42
C15H22N2OS2
C -0.9752 -2.7269 -0.4161
H 0.0777 -2.9141 -0.2149
H 1.2274 0.9818 4.0819
H -3.8507 -0.2218 1.2347
H -3.1407 2.0422 1.4300
H 1.6743 -1.3835 -1.4851
C 2.0847 -0.8709 3.4145
H 0.2983 1.5170 1.8193
H 2.0081 -2.1557 0.4433
H 3.1879 0.3936 -0.4068
H -2.3111 0.6309 -2.0970
H -3.6415 -0.2678 -0.4974
C -1.8022 -0.4045 0.6240
H -1.4378 -3.6526 -0.7497
S -1.8279 2.3635 -0.5119
H 0.9111 -0.0829 -2.3691
S -1.8025 -2.1658 1.0982
H 3.3864 2.5270 -1.7106
C -3.2152 0.1333 0.4232
H 2.5140 -1.1267 4.3742
C 1.4200 -0.3182 -1.4334
C 2.6898 0.5214 -1.3690
C 0.8297 0.5923 2.0042
H 0.9811 2.0692 -0.3551
C 1.0096 -0.3155 0.9617
H -0.5224 -1.6939 -2.2762
C -3.2329 1.6614 0.4133
H -2.2013 -1.6076 -1.7633
C -1.1700 -1.5944 -1.4059
H 1.9060 2.1184 -2.5732
H -1.3525 0.1486 1.4442
C 2.4378 2.0002 -1.6189
C 1.7851 -1.4455 1.2294
C -0.9419 -0.2705 -0.6538
O 1.7302 2.6378 -0.5739
C -1.4397 0.9115 -1.5057
H -4.1663 2.0334 -0.0049
H -0.6649 1.2281 -2.2022
N 2.3173 -1.7282 2.4191
N 0.4924 -0.0168 -0.3362
C 1.3557 0.3006 3.2533
H 3.3721 0.1514 -2.1384

Vibrational wavenumbers, cm⁻¹: 35, 52, 59, 75, 80, 95, 119, 134, 158, 191, 201, 214, 244, 264, 291, 332, 344, 370, 383, 397, 419, 440, 462, 466, 507, 511, 557, 568, 595, 608, 635, 687, 711, 721, 733, 767, 783, 802, 825, 844, 866, 877, 897, 927, 935, 943, 962, 973, 982, 994, 1001, 1007, 1017, 1038, 1059, 1065, 1070, 1090, 1116, 1120, 1133, 1136, 1156, 1164, 1174, 1188, 1210, 1227, 1233, 1244, 1245, 1262, 1268, 1284, 1300, 1312, 1318, 1329, 1344, 1357, 1363, 1382, 1389, 1395, 1411, 1450, 1453, 1464, 1477, 1485, 1491, 1500, 1506, 1514, 1518, 1529, 1615, 1632, 2965, 2987, 3040, 3049, 3051, 3057, 3061, 3071, 3076, 3090, 3091, 3094, 3106, 3110, 3116, 3119, 3131, 3172, 3176, 3181, 3206, 3716
Zero-point energy: 9.717 eV
Entropy at 298.15 K (vibrations below 60 cm^-1 counted as 60): 581.9 J/(mol K)
Rotational constants (GHz): 0.348, 0.306, 0.236

### OCCCN(c1cccnc1)[C@@]12CCS[C@H]1CCSC2, C15H22N2OS2

42
C15H22N2OS2
C 2.3924 0.0638 -1.8228
H -1.7955 -3.2524 -2.6947
H 1.1192 2.2114 -0.5366
C -2.0605 0.9275 -0.1260
H -1.2002 2.7291 1.3340
C -0.8507 0.7279 0.8029
C -0.4055 -1.4634 -0.1783
H -0.5196 0.6431 4.1951
C -0.3118 2.1411 1.0896
N 0.1139 -0.1681 0.1349
H 1.3698 0.2234 -2.1740
H -0.2962 3.5848 -2.0266
H -1.6583 -4.9895 -0.9241
H -2.5371 -0.0201 -0.3732
H 1.6770 -0.8338 1.4478
N -0.7959 -3.7571 0.4764
C -1.3041 0.2604 2.1972
C -1.3865 -3.0100 -1.7243
C -1.3062 -3.9837 -0.7365
H 0.8027 3.7681 0.2302
S -1.6332 1.6886 -1.7114
H 2.8175 -1.3208 -3.1180
C -0.1598 0.5222 3.1766
H 2.0650 -1.8039 -0.8266
H 2.8241 1.0415 -1.6062
H -2.8000 1.5431 0.3875
H 3.4168 -0.8798 -0.2000
C 2.3938 -0.7930 -0.5699
H 0.5748 -0.2802 3.1634
C -0.9210 -1.7325 -1.4438
H 0.0622 -2.3684 1.7193
H 1.8550 0.7732 0.7941
C -0.3612 -2.5221 0.7336
H -0.9430 -0.9426 -2.1824
H -1.6054 -0.7868 2.1995
C 0.3440 2.8314 -0.0936
C 1.5216 -0.2292 0.5462
O 3.2068 -0.4868 -2.8494
H -2.1715 0.8539 2.4940
S 0.6439 2.0763 2.6442
H -1.4442 3.8659 -0.7185
C -0.7328 3.1475 -1.1298

Vibrational wavenumbers, cm⁻¹: 34, 38, 55, 80, 90, 108, 135, 145, 154, 182, 194, 201, 252, 259, 273, 282, 312, 323, 344, 352, 410, 421, 430, 450, 485, 495, 535, 561, 603, 609, 637, 675, 697, 714, 739, 764, 776, 794, 808, 838, 847, 868, 893, 938, 952, 967, 975, 981, 987, 998, 1009, 1017, 1040, 1055, 1065, 1073, 1080, 1091, 1100, 1108, 1115, 1127, 1146, 1162, 1190, 1195, 1210, 1219, 1226, 1256, 1265, 1280, 1286, 1289, 1302, 1316, 1326, 1334, 1341, 1354, 1357, 1358, 1394, 1402, 1408, 1431, 1446, 1471, 1475, 1482, 1490, 1492, 1505, 1513, 1520, 1529, 1613, 1631, 2985, 3022, 3028, 3034, 3039, 3044, 3049, 3055, 3074, 3074, 3095, 3103, 3107, 3112, 3129, 3135, 3145, 3161, 3177, 3190, 3205, 3842
Zero-point energy: 9.706 eV
Entropy at 298.15 K (vibrations below 60 cm^-1 counted as 60): 586.0 J/(mol K)
Rotational constants (GHz): 0.352, 0.254, 0.231

### OCCCN1CC[C@@H]2CCN[C@@H]2C1, C10H20N2O

33
C10H20N2O
N 0.6933 -0.4456 -0.6930
C -0.9431 1.7374 -0.5744
H -0.1029 -0.1583 -2.6575
H 0.8842 -2.4844 -0.8221
H 2.9825 -1.1527 0.9250
C 1.0988 -1.5273 1.8751
H 0.8798 2.8967 -0.6434
H -0.6534 -1.5271 1.0353
H -3.2444 1.3477 0.9151
H -1.2450 2.6510 1.3957
C 1.5243 -1.6278 -0.6167
H 0.9958 -0.4463 2.0023
H -0.7486 -1.5135 -1.7272
C -0.3917 -0.4869 -1.6459
C 2.1217 -1.8098 0.7757
O -0.1639 -2.1143 1.6356
H -2.2634 0.5626 -1.8648
H 2.2480 0.7803 -1.4489
C 0.4832 1.9706 -1.0617
H 2.4879 -2.8348 0.8566
C 1.4224 0.8080 -0.7181
C -2.3296 0.7738 1.1098
H 0.4585 2.1072 -2.1445
H 2.3241 -1.6236 -1.3746
N -2.0859 -0.2608 0.1010
C -1.1120 1.6679 0.9468
H -2.4067 0.3256 2.0992
C -1.5087 0.3869 -1.0906
H 1.4623 -1.9302 2.8209
H -2.9267 -0.7729 -0.1264
H -0.2462 1.1901 1.4041
H 1.8783 0.9652 0.2631
H -1.5730 2.5453 -0.9513

Vibrational wavenumbers, cm⁻¹: 51, 84, 127, 164, 173, 181, 212, 249, 304, 332, 358, 380, 406, 446, 524, 588, 606, 623, 688, 716, 763, 778, 810, 832, 882, 895, 901, 945, 954, 963, 981, 1005, 1020, 1043, 1066, 1078, 1088, 1112, 1124, 1132, 1152, 1182, 1200, 1214, 1228, 1235, 1242, 1257, 1288, 1298, 1304, 1319, 1336, 1338, 1358, 1366, 1373, 1381, 1388, 1400, 1408, 1425, 1430, 1441, 1449, 1485, 1487, 1490, 1501, 1506, 1512, 1527, 1531, 2919, 2928, 2935, 2976, 3001, 3020, 3029, 3034, 3038, 3052, 3068, 3070, 3081, 3084, 3086, 3093, 3098, 3121, 3546, 3599
Zero-point energy: 8.271 eV
Entropy at 298.15 K (vibrations below 60 cm^-1 counted as 60): 447.1 J/(mol K)
Rotational constants (GHz): 1.124, 0.734, 0.594

### OCCCNc1nccc(Sc2n[nH]c(CO)c2CO)c1Cl, C13H17ClN4O3S

39
C13H17ClN4O3S
H -1.3837 5.0000 -0.2007
H 1.1273 -5.0184 -3.4180
C -0.0920 0.8968 3.2613
H 3.6435 -2.5530 -1.2711
H 0.2025 -3.6268 -3.9990
H -2.7169 2.9301 1.6075
C 0.2455 0.4743 0.6092
H -3.1103 3.2169 -0.0800
H 3.2073 -3.6031 -2.6158
H -1.1581 -5.4557 -3.9619
H -0.3854 5.8741 1.8814
H -0.2422 1.1052 4.3123
O -0.9294 -5.1193 -3.0951
C 1.5734 -3.0182 -1.3745
O -1.1470 4.4616 3.1098
H 2.5280 -0.8878 -2.4600
C -0.6926 4.8307 1.8240
C 0.4838 -3.6878 -1.8960
H 0.1883 4.2436 1.5429
C 0.9123 -0.3533 1.4938
H -1.1589 3.4927 3.1127
Cl 0.4326 0.3311 -1.1030
H -1.4130 -4.0063 -1.0550
N -0.5035 -3.5858 -0.9864
O 2.8155 -1.6603 -2.9535
C 1.1079 -2.5505 -0.1248
C -1.7749 4.6759 0.7674
H 1.2306 -0.7618 3.5875
N -0.1468 -2.9123 0.1218
N -0.7622 1.6890 2.4146
H -2.6132 5.3275 1.0226
C 2.8822 -2.7443 -2.0306
S 2.0488 -1.6182 1.0261
N -1.3025 2.2824 0.2447
H -1.1829 2.0951 -0.7335
C 0.7358 -0.1300 2.8666
C -0.6184 1.4861 1.1019
C -2.3047 3.2511 0.6530
C 0.2734 -4.3714 -3.2024

Vibrational wavenumbers, cm⁻¹: 18, 24, 30, 38, 39, 49, 62, 99, 108, 123, 142, 168, 182, 189, 209, 216, 217, 236, 269, 278, 304, 311, 328, 353, 381, 401, 425, 447, 459, 480, 510, 525, 568, 571, 592, 618, 654, 674, 685, 699, 732, 768, 778, 783, 802, 818, 846, 900, 947, 977, 981, 1024, 1039, 1042, 1052, 1055, 1086, 1105, 1114, 1134, 1148, 1163, 1195, 1207, 1212, 1224, 1229, 1255, 1256, 1285, 1320, 1322, 1363, 1372, 1380, 1397, 1398, 1406, 1418, 1421, 1429, 1462, 1463, 1480, 1484, 1504, 1510, 1512, 1522, 1542, 1565, 1578, 1626, 1638, 3007, 3022, 3029, 3039, 3058, 3063, 3082, 3093, 3099, 3122, 3182, 3223, 3645, 3655, 3669, 3815, 3870
Zero-point energy: 8.346 eV
Entropy at 298.15 K (vibrations below 60 cm^-1 counted as 60): 663.0 J/(mol K)
Rotational constants (GHz): 0.491, 0.120, 0.114

### OCCCO[C@@H](c1cccnn1)c1cnn[nH]1, C10H13N5O2

30
C10H13N5O2
H 0.0663 -1.4958 -1.8941
H 1.0803 -1.2935 1.1124
N 0.1054 1.4598 2.8906
O -0.7541 -0.9843 -0.0527
H -0.6252 2.0425 -3.0090
C -0.5085 -1.9413 -1.0782
H -0.6404 2.8945 4.1285
N 2.2764 1.1880 -2.0282
C -1.7891 2.8090 2.2971
C 0.2702 -3.0637 -0.4232
H -1.8486 0.5196 -0.9719
C 1.7184 -2.7108 -0.1183
N 1.4890 1.8110 -2.8621
O 1.9014 -1.5348 0.6661
C -1.8730 2.1446 1.0942
H 0.2715 -3.9356 -1.0803
N 1.5087 0.6229 -1.0905
H -1.4602 -2.2966 -1.4822
N 0.0224 0.8226 1.7265
C -0.9312 1.1469 0.8555
C 0.1999 0.8561 -1.3254
H 2.1923 -3.5527 0.3901
H 2.2574 -2.5452 -1.0539
H -0.2500 -3.3515 0.4930
H -2.6323 2.3753 0.3605
H -2.4790 3.5940 2.5687
C -0.7715 2.4221 3.1655
C 0.2017 1.6235 -2.4643
H 1.9042 0.0094 -0.3742
C -0.9026 0.3641 -0.4403

Vibrational wavenumbers, cm⁻¹: 22, 42, 50, 68, 104, 114, 152, 170, 221, 231, 274, 301, 304, 336, 368, 375, 457, 493, 515, 570, 638, 660, 706, 723, 767, 779, 828, 836, 849, 865, 879, 918, 931, 960, 970, 995, 1012, 1041, 1043, 1069, 1076, 1110, 1111, 1124, 1133, 1145, 1171, 1176, 1205, 1225, 1232, 1240, 1270, 1290, 1313, 1335, 1345, 1355, 1392, 1418, 1427, 1435, 1444, 1474, 1474, 1486, 1524, 1535, 1605, 1616, 1629, 3006, 3019, 3030, 3039, 3066, 3070, 3093, 3193, 3201, 3217, 3269, 3364, 3752
Zero-point energy: 6.526 eV
Entropy at 298.15 K (vibrations below 60 cm^-1 counted as 60): 513.9 J/(mol K)
Rotational constants (GHz): 0.622, 0.399, 0.314